# Reaction enthalpies from bond strengths (calculated, isolated molecules, 298.15 K, bond dissociation enthalpies in kJ/mol, machine-learned potential, ±2 kJ/mol)

CC(C)(CCO)C1CC1 + ClCl -> CCl + CC(Cl)(CCO)C1CC1; broken C-C in CC(C)(CCO)C1CC1 351.7, Cl-Cl in ClCl 242.0; formed C-Cl in CCl 349.7, C-Cl in CC(Cl)(CCO)C1CC1 345.8; ΔH 593.7 - 695.5 = -101.8 kJ/mol

CC(C)(CCO)[N+](=O)[O-] + C -> CC(C)(C)CCO + O=[NH+][O-]; broken C-N in CC(C)(CCO)[N+](=O)[O-] 261.8, C-H in C 438.0; formed C-C in CC(C)(C)CCO 360.6, N-H in O=[NH+][O-] 294.5; ΔH 699.8 - 655.1 = 44.7 kJ/mol